(BaO)15 clusters by shape (±0.017 eV), computed

shape,neighbours per atom,length × width × height (Å),energy above the lowest of the shapes tried (eV)
block of 2 × 3 × 5 atoms,3.9,10.6 × 5.4 × 2.9,0.00
stack of 3 rings of 10 atoms,3.3,8.6 × 8.3 × 5.1,4.43
stack of 5 rings of 6 atoms,3.6,10.5 × 5.3 × 4.6,0.68

Lowest (Å):
30
Ba15O15
Ba      0.120      0.353      0.573
O       0.325      0.294      3.074
Ba      0.086      0.188      5.724
O       0.322      0.286      8.374
Ba      0.110      0.337     10.875
O       0.295      2.876      0.547
Ba      0.041      2.874      3.152
O       0.266      2.869      5.728
Ba      0.035      2.866      8.302
O       0.283      2.862     10.907
Ba      0.127      5.400      0.578
O       0.333      5.453      3.081
Ba      0.093      5.552      5.731
O       0.328      5.446      8.381
Ba      0.115      5.387     10.881
O       2.411      0.401      0.660
Ba      2.816      0.202      3.103
O       2.469      0.312      5.727
Ba      2.812      0.196      8.351
O       2.401      0.386     10.794
Ba      2.847      2.873      0.428
O       2.715      2.870      3.052
Ba      2.901      2.866      5.731
O       2.711      2.862      8.409
Ba      2.835      2.858     11.034
O       2.418      5.346      0.665
Ba      2.823      5.536      3.109
O       2.475      5.421      5.733
Ba      2.819      5.529      8.358
O       2.406      5.332     10.800


(BaO)3 clusters by shape (±0.017 eV)

shape: flat ring, bent sheet, flat sheet
neighbours per atom: 2.0, 2.3, 2.3
length × width × height (Å): 4.5 × 4.1 × 0.0, 4.4 × 2.7 × 0.9, 4.7 × 2.8 × 0.0
energy above the lowest (eV): 0.10, 0.00, 0.07

Lowest (Å):
O (1.00, 0.44, -0.68); Ba (3.15, -0.69, 0.17); O (3.55, -0.28, -2.15); Ba (0.76, 1.82, 1.22); O (2.64, 0.95, 1.82); Ba (1.71, 0.53, -2.92)


(CsCl)6 clusters by shape (±0.4 kcal/mol)

| shape | neighbours per atom | length × width × height (Å) | energy above the lowest (kcal/mol) |
| --- | --- | --- | --- |
| six-sided drum | 3.0 | 6.5 × 5.7 × 3.4 | 7.1 |
| block of 2 × 2 × 3 atoms | 3.3 | 6.6 × 3.6 × 3.4 | 0.0 |
| flat ring | 2.0 | 12.1 × 11.7 × 0.1 | 57.5 |
| flat sheet | 2.7 | 16.2 × 3.6 × 0.0 | 31.7 |

Lowest (Å):
Cs (2.50, -2.76, 1.99); Cl (-0.18, -0.84, 1.93); Cs (3.48, -1.52, -2.42); Cl (0.79, 0.39, -2.44); Cs (-1.88, 2.30, -2.54); Cl (-1.17, 3.41, 0.41); Cs (-2.85, 1.07, 1.87); Cl (-3.58, -0.01, -1.07); Cs (1.65, 1.67, 0.57); Cl (4.21, -0.44, 0.54); Cs (-1.03, -2.12, -1.08); Cl (1.79, -3.86, -0.96)


(KI)18 clusters by shape (machine-learned potential, ±1.7 kJ/mol)

shape                         neighbours per atom  length × width × height (Å)  energy above the lowest of the shapes tried (kJ/mol)
block of 3 × 3 × 4 atoms      4.2                  10.5 × 7.1 × 7.1             0
stack of 3 rings of 12 atoms  3.3                  13.1 × 12.8 × 6.9            316
stack of 6 rings of 6 atoms   3.7                  17.1 × 7.0 × 6.1             142
block of 2 × 2 × 9 atoms      3.8                  27.2 × 3.7 × 3.7             138
hollow cage                   3.0                  14.5 × 10.0 × 9.3            370
block of 2 × 3 × 6 atoms      4.0                  17.3 × 7.0 × 3.7             51

Lowest (Å):
K 0.178 0.152 0.244
I 0.006 -0.016 3.539
K 0.086 0.069 7.005
I 0.086 0.074 10.348
I -0.001 3.473 -0.041
K 0.032 3.472 3.492
I -0.047 3.471 6.886
K 0.074 3.471 10.354
K 0.168 6.795 0.250
I -0.004 6.960 3.545
K 0.081 6.872 7.011
I 0.085 6.869 10.354
I 3.500 -0.018 -0.044
K 3.494 0.020 3.490
I 3.488 -0.057 6.884
K 3.482 0.066 10.351
K 3.496 3.478 0.020
I 3.491 3.479 3.452
K 3.488 3.477 6.995
I 3.484 3.476 10.467
I 3.490 6.975 -0.038
K 3.485 6.937 3.494
I 3.483 7.012 6.889
K 3.482 6.886 10.355
K 6.821 0.162 0.250
I 6.982 -0.009 3.545
K 6.890 0.071 7.011
I 6.879 0.076 10.354
I 6.993 3.484 -0.033
K 6.950 3.480 3.499
I 7.023 3.474 6.894
K 6.894 3.473 10.362
K 6.811 6.805 0.257
I 6.973 6.968 3.552
K 6.885 6.875 7.017
I 6.879 6.871 10.360


(SrO)5 clusters by shape (machine-learned potential, ±1.7 kJ/mol)

| shape | neighbours per atom | length × width × height (Å) | energy above the lowest (kJ/mol) |
| --- | --- | --- | --- |
| flat ring | 2.0 | 7.0 × 6.9 × 0.0 | 381 |
| flat sheet | 2.6 | 8.8 × 2.5 × 0.7 | 181 |
| irregular | 3.4 | 4.5 × 4.3 × 2.9 | 0 |

Lowest (Å):
atom,x,y,z
O,-0.545,0.067,-1.655
Sr,0.585,1.899,-0.438
O,2.272,0.109,-0.181
O,-1.697,2.112,0.489
Sr,-2.203,0.075,-0.197
Sr,2.021,0.138,2.012
Sr,-0.956,1.641,2.515
O,-0.326,-0.513,1.372
O,1.120,2.152,1.965
Sr,0.773,-1.425,-0.701


BN clusters by size (errors not measured)

units  neighbours per atom  mean bond (Å)  binding energy per unit, from single units (kcal/mol)
2      2.0                  1.43           78.4
3      2.0                  1.35           130.6
4      2.0                  1.34           147.1
5      2.0                  1.33           154.3
6      2.0                  1.32           157.0
8      2.0                  1.32           159.5